**Conformers, calculated (gas phase, atoms numbered as in the SMILES, hydrogens last, machine-learned potential, ±0.1 kcal/mol)**

C#CCC(=O)OCc1ccc(Cl)cc1

conformer	shape	ΔE (kcal/mol)
1	C2-C3-C4-O5 9°; C3-C4-O6-C7 -176°; C4-O6-C7-C8 85°; O6-C7-C8-C9 -94°	0.00
2	C2-C3-C4-O5 7°; C3-C4-O6-C7 178°; C4-O6-C7-C8 -84°; O6-C7-C8-C9 96°	0.05
3	C2-C3-C4-O5 -130°; C3-C4-O6-C7 177°; C4-O6-C7-C8 -85°; O6-C7-C8-C9 -82°	0.13
4	C2-C3-C4-O5 117°; C3-C4-O6-C7 -179°; C4-O6-C7-C8 85°; O6-C7-C8-C9 -95°	0.16
5	C2-C3-C4-O5 151°; C3-C4-O6-C7 -176°; C4-O6-C7-C8 84°; O6-C7-C8-C9 -100°	0.19

O=S(=O)(c1ccncn1)[C@H]1CC[C@H]2CCCCC[C@H]21

conformer	shape	ΔE (kcal/mol)
1	O1-S2-C4-C5 110°; O1-S2-C10-C11 171°	0.00
2	O1-S2-C4-C5 13°; O1-S2-C10-C11 -56°	0.50
3	O1-S2-C4-C5 25°; O1-S2-C10-C11 -164°	1.02
4	O1-S2-C4-C5 -19°; O1-S2-C10-C11 -42°	1.58
5	O1-S2-C4-C5 -110°; O1-S2-C10-C11 75°	2.10

O=S(=O)(c1ccncn1)[C@H]1CC[C@@H]2CCCCC[C@H]21

conformer	shape	ΔE (kcal/mol)
1	O1-S2-C4-C5 21°; O1-S2-C10-C11 -78°	0.00
2	O1-S2-C4-C5 -20°; O1-S2-C10-C11 -47°	0.23
3	O1-S2-C4-C5 106°; O1-S2-C10-C11 167°	0.31
4	O1-S2-C4-C5 111°; O1-S2-C10-C11 169°	0.42
5	O1-S2-C4-C5 31°; O1-S2-C10-C11 -66°	0.52

O=S(=O)(c1ccncn1)[C@H]1CC[C@@H]2CCCCC[C@@H]21

conformer	shape	ΔE (kcal/mol)
1	O1-S2-C4-C5 111°; O1-S2-C10-C11 177°	0.00
2	O1-S2-C4-C5 -110°; O1-S2-C10-C11 67°	0.15
3	O1-S2-C4-C5 111°; O1-S2-C10-C11 -179°	0.67
4	O1-S2-C4-C5 13°; O1-S2-C10-C11 -66°	1.24

COC(=O)[C@H]1[C@H]2[C@H](CCO)OCS[C@H]2C[C@H]1Cl

conformer	shape	ΔE (kcal/mol)
1	C1-O2-C3-O4 -4°; O2-C3-C5-C6 180°; C6-C7-C8-C9 71°; C7-C8-C9-O10 64°; C8-C9-O10-H28 -84°; hydrogen bond O10-H···O4 1.95 Å	0.00
2	C1-O2-C3-O4 1°; O2-C3-C5-C6 -68°; C6-C7-C8-C9 -60°; C7-C8-C9-O10 78°; C8-C9-O10-H28 175°	0.30
3	C1-O2-C3-O4 1°; O2-C3-C5-C6 -69°; C6-C7-C8-C9 -57°; C7-C8-C9-O10 -172°; C8-C9-O10-H28 -58°	1.94
4	C1-O2-C3-O4 1°; O2-C3-C5-C6 -67°; C6-C7-C8-C9 -60°; C7-C8-C9-O10 -174°; C8-C9-O10-H28 179°	2.11
5	C1-O2-C3-O4 -5°; O2-C3-C5-C6 -91°; C6-C7-C8-C9 -171°; C7-C8-C9-O10 -50°; C8-C9-O10-H28 74°; C5 on C6 axial; C8 on C7 axial; C15 on C14 equatorial	2.32

COC(=O)[C@H]1[C@@H]2[C@H](CCO)OCS[C@H]2C[C@@H]1Cl

conformer	shape	ΔE (kcal/mol)
1	C1-O2-C3-O4 -1°; O2-C3-C5-C6 -89°; C6-C7-C8-C9 176°; C7-C8-C9-O10 70°; C8-C9-O10-H28 -58°; C5 on C6 equatorial; C8 on C7 axial; C15 on C14 equatorial; hydrogen bond O10-H···O11 2.09 Å	0.00
2	C1-O2-C3-O4 -1°; O2-C3-C5-C6 -94°; C6-C7-C8-C9 85°; C7-C8-C9-O10 51°; C8-C9-O10-H28 -94°; C5 on C6 equatorial; C8 on C7 axial; C15 on C14 equatorial; hydrogen bond O10-H···O4 1.99 Å	0.36
3	C1-O2-C3-O4 0°; O2-C3-C5-C6 -92°; C6-C7-C8-C9 -176°; C7-C8-C9-O10 -176°; C8-C9-O10-H28 -179°; C5 on C6 equatorial; C8 on C7 axial; C15 on C14 equatorial	1.62
4	C1-O2-C3-O4 0°; O2-C3-C5-C6 165°; C6-C7-C8-C9 176°; C7-C8-C9-O10 -65°; C8-C9-O10-H28 168°; C5 on C6 equatorial; C8 on C7 axial; C15 on C14 equatorial	1.68
5	C1-O2-C3-O4 1°; O2-C3-C5-C6 -169°; C6-C7-C8-C9 -175°; C7-C8-C9-O10 -174°; C8-C9-O10-H28 -177°; C5 on C6 equatorial; C8 on C7 axial; C15 on C14 equatorial	1.74